**Bond lengths and angles (computed, isolated molecules, atoms numbered as in the SMILES, hydrogens last)**

**CNc1ccc(C#Cc2csnc2F)c(C#N)c1B(O)O**

| bond | length (Å) |
| --- | --- |
| C1-N2 | 1.451 |
| N2-C3 | 1.395 |
| C3:C4 | 1.400 |
| C4:C5 | 1.383 |
| C5:C6 | 1.394 |
| C6-C7 | 1.422 |
| C7#C8 | 1.211 |
| C8-C9 | 1.415 |
| C9:C10 | 1.374 |
| C10:S11 | 1.697 |
| S11:N12 | 1.647 |
| N12:C13 | 1.297 |
| C13-F14 | 1.316 |
| C6:C15 | 1.408 |
| C15-C16 | 1.437 |
| C16#N17 | 1.159 |
| C15:C18 | 1.404 |
| C18-B19 | 1.596 |
| B19-O20 | 1.350 |
| B19-O21 | 1.362 |
| C18:C3 | 1.417 |
| C13:C9 | 1.428 |

| angle | value (degrees) |
| --- | --- |
| C1-N2-C3 | 119.8 |
| N2-C3-C4 | 120.0 |
| N2-C3-C18 | 119.7 |
| C4-C3-C18 | 120.3 |
| C3-C4-C5 | 121.0 |
| C4-C5-C6 | 120.7 |
| C5-C6-C7 | 121.1 |
| C5-C6-C15 | 117.8 |
| C7-C6-C15 | 121.1 |
| C6-C7-C8 | 179.4 |
| C7-C8-C9 | 178.6 |
| C8-C9-C10 | 127.2 |
| C8-C9-C13 | 124.8 |
| C10-C9-C13 | 108.0 |

**CNc1ccc(C#Cc2nc(S(N)(=O)=O)ccc2S)cc1**

| bond | length (Å) |
| --- | --- |
| C1-N2 | 1.445 |
| N2-C3 | 1.377 |
| C3:C4 | 1.405 |
| C4:C5 | 1.379 |
| C5:C6 | 1.404 |
| C6-C7 | 1.423 |
| C7#C8 | 1.213 |
| C8-C9 | 1.424 |
| C9:N10 | 1.341 |
| N10:C11 | 1.324 |
| C11-S12 | 1.781 |
| S12-N13 | 1.628 |
| S12=O14 | 1.426 |
| S12=O15 | 1.422 |
| C11:C16 | 1.388 |
| C16:C17 | 1.385 |
| C17:C18 | 1.393 |
| C18-S19 | 1.750 |
| C6:C20 | 1.397 |
| C20:C21 | 1.387 |
| C21:C3 | 1.400 |
| C18:C9 | 1.412 |

| angle | value (degrees) |
| --- | --- |
| C1-N2-C3 | 121.3 |
| N2-C3-C4 | 119.6 |
| N2-C3-C21 | 121.9 |
| C4-C3-C21 | 118.5 |
| C3-C4-C5 | 120.9 |
| C4-C5-C6 | 120.7 |
| C5-C6-C7 | 120.5 |
| C5-C6-C20 | 118.4 |
| C7-C6-C20 | 121.1 |
| C6-C7-C8 | 178.5 |
| C7-C8-C9 | 178.3 |
| C8-C9-N10 | 117.2 |
| C8-C9-C18 | 121.0 |
| N10-C9-C18 | 121.9 |